**Computed bonds broken and formed (isolated molecules, 298.15 K, bond dissociation enthalpies in kcal/mol, from a machine-learned potential, ±0.6 kcal/mol)**

CCc1cocc1C(F)(F)F + OO → O + OCCc1cocc1C(F)(F)F: ΔH -62.3 kcal/mol
  broken: H-C in CCc1cocc1C(F)(F)F 101.6, O-O in OO 50.1
  formed: H-O in O 118.6, C-O in OCCc1cocc1C(F)(F)F 95.4